Calculated enthalpies of isomers of C7H10F3NO2 (gas phase, 298.15 K, ±0.2 kcal/mol):

isomer,enthalpy above the lowest of these (kcal/mol)
C=C[C@@H](CN)O/C=C/OC(F)(F)F,0.4
C=C[C@@H](CN)O/C=C\OC(F)(F)F,0.0